Distorted molecules: calculated positions (Å), relaxed positions (Å), forces (meV/Å, ±9) and work on the way back, half of force times distance (meV); atoms in the order of the SMILES, hydrogens last

# C=C/C=C(/C(=O)CC(=O)O)c1cccs1

atom x y z x0 y0 z0 Fx Fy Fz work
C1 -3.264 2.329 -0.921 -3.303 2.238 -0.976 363 -3015 644 112
C2 -2.462 1.288 -0.569 -2.468 1.299 -0.510 -1869 -1203 3086 90
C3 -1.081 1.180 -0.933 -1.092 1.222 -0.943 -1101 2086 -1779 59
C4 -0.171 0.334 -0.526 -0.181 0.329 -0.497 2061 -1721 2016 23
C5 1.306 0.432 -1.032 1.191 0.396 -1.073 -3734 -4250 4723 194
O6 1.479 1.069 -1.967 1.434 1.124 -2.026 1728 4575 -6005 264
C7 2.320 -0.468 -0.441 2.256 -0.471 -0.445 -65 2658 2949 -8
C8 3.784 -0.139 -0.782 3.720 -0.164 -0.744 -1280 -4390 5573 202
O9 4.598 -0.701 -0.044 4.586 -0.633 -0.058 -292 1327 -1602 58
O10 3.987 0.587 -1.757 3.986 0.602 -1.799 1 3644 -4982 132
C11 -0.516 -0.610 0.587 -0.491 -0.658 0.553 1492 -2114 -8280 210
C12 -0.695 -0.386 1.791 -0.649 -0.438 1.896 -898 547 11125 549
C13 -0.977 -1.603 2.668 -0.934 -1.625 2.623 799 -1213 -4452 131
C14 -0.944 -2.770 1.809 -0.991 -2.727 1.819 21 5019 2639 121
S15 -0.620 -2.338 0.247 -0.703 -2.328 0.181 69 480 -1989 65
H16 -2.990 2.928 -1.712 -2.967 2.979 -1.690 638 1694 -1321 36
H17 -4.289 2.250 -0.656 -4.333 2.285 -0.656 -625 419 371 21
H18 -2.884 0.524 0.261 -2.816 0.567 0.208 1031 1746 -2127 129
H19 -0.833 1.945 -1.667 -0.759 1.935 -1.689 499 -167 -43 20
H20 2.072 -0.547 0.684 2.135 -0.500 0.636 1035 356 -1533 78
H21 2.076 -1.412 -0.735 2.078 -1.498 -0.778 -463 -2803 -1202 146
H22 3.107 0.946 -2.237 3.135 0.929 -2.160 1734 -1080 1729 100
H23 -0.473 0.555 2.350 -0.556 0.542 2.338 -577 -585 -931 33
H24 -1.054 -1.686 3.721 -1.088 -1.659 3.691 -219 348 711 -2
H25 -1.130 -3.738 2.069 -1.190 -3.746 2.100 -350 -2356 682 30

Sum of the work: 2794 meV. Energy above the relaxed shape: 2745 meV

# O=[N+]([O-])c1ccc(N2C[C@@H]2F)cc1

atom x y z x0 y0 z0 Fx Fy Fz work
O1 -3.875 0.715 1.762 -3.948 0.636 1.640 421 -2329 -2157 208
N2 -3.478 -0.142 0.917 -3.485 -0.233 0.914 -3993 -1731 -420 93
O3 -4.318 -1.107 0.355 -4.137 -1.125 0.392 3788 3968 2212 348
C4 -2.090 -0.085 0.557 -2.046 -0.202 0.653 3253 -523 -190 93
C5 -1.374 0.975 1.200 -1.286 0.826 1.193 5545 -2638 -2285 449
C6 0.232 0.977 1.091 0.074 0.856 0.938 -10061 -9064 -6464 1838
C7 0.650 -0.217 0.065 0.661 -0.134 0.146 -324 5425 4770 417
N8 2.031 0.033 -0.023 2.051 -0.125 -0.057 -1438 -5485 -1169 439
C9 2.734 -0.391 -1.399 2.611 -0.314 -1.403 -5212 -5959 -6031 103
C10 2.558 0.769 -0.983 2.663 0.982 -0.702 1713 17787 7120 2985
F11 3.837 1.335 -0.097 3.827 1.414 -0.164 -1283 -380 -2093 62
C12 -0.160 -1.300 -0.444 -0.121 -1.162 -0.381 6737 7852 4114 803
C13 -1.364 -1.180 -0.253 -1.483 -1.199 -0.129 -12968 46 3116 964
H14 -1.841 1.749 1.683 -1.764 1.579 1.798 -1127 1413 1205 -94
H15 0.931 1.528 1.439 0.692 1.639 1.356 4216 3938 2465 -388
H16 3.569 -0.867 -1.386 3.499 -0.926 -1.436 4864 -3063 159 -84
H17 2.080 -0.330 -2.380 1.919 -0.409 -2.232 881 -1703 1692 122
H18 2.083 1.862 -1.150 2.044 1.809 -1.024 1058 -2898 -930 -2
H19 0.381 -1.809 -0.996 0.343 -1.932 -0.980 4047 -5961 -5114 249
H20 -1.976 -2.078 -0.521 -2.110 -1.982 -0.526 -117 1306 3 71

Sum of the work: 8673 meV. Energy above the relaxed shape: 9372 meV